Reaction thermochemistry (calculated, gas phase, 298.15 K, machine-learned potential, ±2 kJ/mol)

reaction	type	ΔH (kJ/mol)
O=[N+]([O-])c1ccn[nH]1 + water, O ⇌ c1cn[nH]c1 + nitric acid, O[N+](=O)[O-]	reverse of the nitration of the aromatic ring with nitric acid	110
Clc1ccn[nH]1 + hydrogen chloride, Cl ⇌ c1cn[nH]c1 + chlorine, ClCl	reverse of the chlorination of the aromatic ring	109
O=[N+]([O-])c1cc[nH]n1 + water, O ⇌ c1cn[nH]c1 + nitric acid, O[N+](=O)[O-]	reverse of the nitration of the aromatic ring with nitric acid	110
Clc1cn[nH]c1 + hydrogen chloride, Cl ⇌ c1cn[nH]c1 + chlorine, ClCl	reverse of the chlorination of the aromatic ring	107
CSCC(=O)NC(F)Cl + hydrogen chloride, Cl ⇌ CSCC(=O)NCF + chlorine, ClCl	reverse of the chlorination of a saturated carbon	121
CSCC(=O)O + NCF ⇌ CSCC(=O)NCF + water, O	reverse of the hydrolysis of the C(=O)-N bond	-16
CSC(Cl)C(=O)NCF + hydrogen chloride, Cl ⇌ CSCC(=O)NCF + chlorine, ClCl	reverse of the chlorination of a saturated carbon	103
CC(=O)NCF + dimethyl sulfide, CSC ⇌ CSCC(=O)NCF + methane, C	reverse of the exchange of groups with methane	-19
CCSC + O=CNCF ⇌ CSCC(=O)NCF + methane, C	reverse of the exchange of groups with methane	-45
CS(=O)CC(=O)NCF + water, O ⇌ CSCC(=O)NCF + hydrogen peroxide, OO	reverse of the oxidation of the sulfur atom with hydrogen peroxide	226